Distorted molecules, computed positions (Å) and forces (kJ/mol/Å, ±0.9). Atoms in the order of the SMILES, hydrogens last

FCc1cccc(C[SiH3])c1:

Energy above the relaxed shape: 172.2 kJ/mol

atom x y z Fx Fy Fz
F1 2.987 0.149 1.881 -20.8 -67.1 -107.2
C2 3.035 -0.214 0.482 -92.9 -77.5 219.1
C3 1.682 0.001 -0.183 249.1 -136.0 154.7
C4 1.666 -0.345 -1.513 -587.3 202.4 4.6
C5 0.482 -0.182 -2.253 -153.6 63.8 344.0
C6 -0.688 0.243 -1.425 43.6 -39.6 -418.5
C7 -0.614 0.614 -0.128 15.8 -100.8 313.2
C8 -1.833 1.009 0.737 -65.5 -417.4 -498.3
Si9 -2.808 -0.552 1.232 71.7 -56.6 85.1
C10 0.598 0.313 0.571 -82.5 210.0 201.5
H11 3.389 -1.275 0.433 -36.3 90.8 2.6
H12 3.768 0.453 0.156 110.3 78.2 -114.0
H13 2.406 -0.605 -2.074 494.1 -154.5 -243.9
H14 0.397 -0.357 -3.319 -4.2 -8.7 24.2
H15 -1.644 0.309 -1.986 56.7 14.9 55.0
H16 -2.505 1.462 0.049 -68.6 105.5 -25.9
H17 -1.623 1.550 1.525 111.4 279.8 366.4
H18 -4.000 -0.233 2.051 -1.6 15.8 -16.5
H19 -3.223 -1.455 0.124 11.6 41.7 -4.8
H20 -1.924 -1.382 2.134 -26.0 24.9 -33.4
H21 0.710 0.555 1.754 -24.8 -70.0 -307.7

Bond to hydrogen, length, relaxed length, force on H away from its neighbour:
C2–H11 1.120 1.090 -97.6
C2–H12 1.043 1.091 163.1
C4–H13 0.964 1.083 562.7
C5–H14 1.084 1.081 -22.1
C6–H15 1.110 1.082 -75.7
C8–H16 1.063 1.092 105.1
C8–H17 0.979 1.092 473.6
Si9–H18 1.481 1.478 -4.4
Si9–H19 1.488 1.476 -25.0
Si9–H20 1.511 1.477 -48.8
C10–H21 1.213 1.082 -316.4

C=CC(=C)c1ccc(C#N)cc1:

Energy above the relaxed shape: 1036.1 kJ/mol

atom x y z Fx Fy Fz
C1 -0.610 0.044 -2.706 -242.7 -441.9 -223.7
C2 0.047 1.072 -2.386 40.0 244.0 -58.2
C3 0.273 1.259 -1.018 277.7 196.4 63.1
C4 1.039 2.298 -0.816 262.1 474.1 502.7
C5 0.145 0.354 0.072 -151.0 -123.4 -6.9
C6 1.013 -0.588 0.373 539.2 -357.0 -40.9
C7 0.701 -1.725 1.379 671.8 170.8 -357.5
C8 -0.406 -1.532 2.062 62.4 -296.6 76.4
C9 -0.449 -2.578 3.043 -335.6 -720.1 872.2
N10 -0.635 -3.528 4.026 169.7 784.5 -817.9
C11 -1.253 -0.502 1.602 -1007.6 -2118.8 2649.8
C12 -1.014 0.230 0.859 248.2 2509.1 -2176.1
H13 -0.976 -0.038 -3.710 -1.8 -59.0 -35.3
H14 -0.738 -0.792 -2.016 -44.1 35.6 -18.5
H15 0.324 1.819 -3.151 -21.7 -19.5 90.5
H16 1.260 3.117 -1.508 -6.9 -67.4 -4.7
H17 1.500 2.731 0.480 -149.2 -162.4 -384.3
H18 2.165 -0.550 -0.203 -346.6 -41.6 166.7
H19 1.681 -2.497 1.544 -328.6 199.4 -18.0
H20 -2.138 -0.399 2.427 150.7 -15.9 -230.8
H21 -1.837 1.140 0.791 214.2 -190.5 -48.8

Bond to hydrogen, length, relaxed length, force on H away from its neighbour:
C1–H13 1.072 1.079 38.2
C1–H14 1.092 1.081 -33.8
C2–H15 1.105 1.084 -81.3
C4–H16 1.095 1.081 -48.8
C4–H17 1.442 1.081 -441.8
C6–H18 1.289 1.081 -385.6
C7–H19 1.258 1.080 -380.6
C11–H20 1.214 1.080 -268.0
C12–H21 1.229 1.081 -281.8

N#C/C=C/C=C/C=C\c1ccc(C(F)(F)F)cc1:

Energy above the relaxed shape: 682.2 kJ/mol

atom x y z Fx Fy Fz
N1 -1.744 -6.656 0.908 -25.8 3.0 -30.0
C2 -1.507 -5.902 0.057 50.3 48.7 48.9
C3 -0.991 -4.953 -0.892 37.0 -396.1 -193.1
C4 -0.761 -3.677 -0.639 -299.6 -312.9 573.6
C5 -0.324 -2.838 -1.509 305.9 491.8 -735.2
C6 -0.167 -1.534 -1.278 59.1 435.8 31.7
C7 0.256 -0.314 -2.251 -252.3 -1801.4 -472.5
C8 0.392 0.850 -2.145 157.8 1088.1 681.0
C9 0.441 1.432 -0.682 -319.6 529.5 -671.8
C10 -0.120 2.894 -0.640 141.3 -308.6 -27.8
C11 -0.024 3.502 0.609 -461.0 515.6 -648.9
C12 0.430 2.911 1.710 -257.2 534.7 -68.8
C13 0.356 3.618 2.894 188.9 -15.8 750.7
F14 1.711 3.550 3.579 -282.9 33.9 -148.6
F15 0.025 4.867 2.899 -0.8 35.8 -52.2
F16 -0.471 2.990 3.843 105.1 78.1 -142.0
C17 0.903 1.789 1.568 710.1 -1189.8 260.0
C18 1.110 1.002 0.315 83.5 -58.1 591.2
H19 -0.646 -5.537 -1.871 -77.6 180.5 186.1
H20 -1.065 -3.244 0.336 20.7 -59.4 -42.8
H21 -0.144 -3.141 -2.569 4.0 -13.0 88.1
H22 -0.440 -1.152 -0.288 12.1 -26.0 -7.9
H23 0.298 -0.871 -3.374 -1.2 170.0 258.0
H24 0.625 1.570 -2.822 41.4 148.0 -217.7
H25 -0.426 3.282 -1.698 24.5 -23.3 254.8
H26 -0.600 4.552 0.571 172.8 -208.4 67.4
H27 1.409 1.310 2.673 -142.2 105.7 -346.0
H28 1.619 0.047 0.341 5.7 13.9 13.8

Bond to hydrogen, length, relaxed length, force on H away from its neighbour:
C3–H19 1.191 1.081 -264.0
C4–H20 1.109 1.083 -66.5
C5–H21 1.117 1.084 -79.4
C6–H22 1.096 1.083 -19.2
C7–H23 1.254 1.083 -306.5
C8–H24 1.015 1.084 259.6
C10–H25 1.168 1.081 -245.0
C11–H26 1.198 1.079 -267.8
C17–H27 1.306 1.081 -386.5
C18–H28 1.082 1.081 -9.3